Computed positions (Å) and forces (kcal/mol/Å, ±0.2), distorted molecules. Atoms in the order of the SMILES, hydrogens last

COC(=O)/C=C/[C@H]1C[C@@H]1C=O

Energy above the relaxed shape: 8.8 kcal/mol

21
positions, forces
C 1.771 -1.562 -3.910 12.4 18.2 23.6
O 1.315 -0.520 -2.997 3.1 -17.1 -4.5
C 0.763 -1.012 -1.853 5.1 28.9 -26.2
O 0.650 -2.173 -1.599 1.2 -21.0 3.3
C 0.305 0.108 -1.044 -41.3 -64.2 94.5
C -0.299 -0.174 0.179 10.8 35.9 -47.0
C -0.815 0.879 1.111 -2.1 -61.5 -1.3
C -2.000 0.567 1.981 11.8 -11.5 -5.3
C -0.595 0.589 2.589 -29.9 36.0 -8.8
C -0.292 1.776 3.408 -4.6 2.2 12.4
O -0.785 2.875 3.266 0.0 -3.3 -8.5
H 2.202 -1.043 -4.764 -4.6 -2.3 2.3
H 0.932 -2.177 -4.153 -7.7 -9.8 -8.4
H 2.533 -2.148 -3.386 -4.1 -0.2 -6.9
H 0.396 1.081 -1.313 12.6 58.5 -26.0
H -0.465 -1.207 0.424 1.6 -6.8 5.9
H -0.726 1.877 0.848 8.5 38.5 -12.6
H -2.448 -0.411 1.859 1.4 1.6 1.1
H -2.686 1.369 2.213 5.9 1.4 2.7
H -0.153 -0.322 2.870 11.2 -21.3 5.0
H 0.388 1.610 4.245 8.6 -2.2 4.7

C/C(O)=C/c1cccs1

Energy above the relaxed shape: 14.3 kcal/mol

17
positions, forces
C -1.045 2.200 1.924 11.7 7.7 10.3
C -0.408 1.123 1.117 44.6 0.0 55.2
O 0.790 0.717 1.752 -14.2 -31.4 -44.5
C -0.886 0.576 0.020 -47.2 -9.7 -35.6
C -0.238 -0.484 -0.754 -35.9 7.4 31.9
C 1.074 -0.602 -0.981 57.0 -30.8 -57.1
C 1.411 -1.797 -1.782 -87.1 -1.2 23.6
C 0.219 -2.575 -1.994 70.2 11.3 0.2
S -1.171 -1.870 -1.253 21.6 3.2 -10.6
H -0.357 3.076 1.949 -8.7 -15.4 5.7
H -1.933 2.544 1.413 -9.8 -1.0 3.7
H -1.249 1.847 2.974 3.6 10.4 -26.2
H 1.098 -0.126 1.271 -14.1 41.9 22.6
H -1.932 0.856 -0.270 27.8 -2.7 4.6
H 1.833 0.180 -0.891 -12.5 -3.2 9.7
H 2.382 -2.032 -2.154 7.3 -4.9 -3.4
H 0.276 -3.549 -2.515 -14.4 18.4 10.1

COC(=O)CC(=O)C(=O)CF

Energy above the relaxed shape: 150.2 kcal/mol

18
positions, forces
C -0.882 2.731 1.491 34.0 165.3 338.8
O -0.923 2.329 0.388 -1.3 -146.2 -313.0
C 0.079 1.039 0.045 -76.7 113.1 167.8
O 0.568 0.579 0.988 43.8 -18.8 27.6
C -0.212 0.654 -1.168 145.7 -92.0 -160.7
C 0.496 -0.897 -1.343 35.4 171.5 -60.6
O 1.544 -0.871 -2.009 -56.2 -46.1 41.0
C -0.234 -1.817 -0.550 -58.6 -83.1 32.6
O -1.468 -1.677 -0.199 127.6 -13.5 -33.8
C 0.779 -3.017 -0.258 0.1 84.9 67.1
F 0.023 -3.835 0.495 17.4 -33.2 2.3
H 0.214 3.213 1.679 -38.4 -32.2 22.3
H -1.454 3.752 1.767 10.3 -39.3 -31.7
H -1.351 2.096 2.412 36.6 14.2 -40.0
H 0.347 1.178 -1.958 -2.5 5.4 10.1
H -1.098 0.523 -1.512 -142.0 -2.8 -27.9
H 1.745 -2.513 0.376 -63.0 -29.5 -28.7
H 1.294 -3.374 -1.132 -12.2 -17.7 -13.2